**Vibrations, calculated (gas phase, harmonic)**

CO[C@@H]1C[C@@H](Cl)C(=O)O1, C5H7ClO3:

Vibrational wavenumbers, cm⁻¹: 70, 85, 127, 194, 217, 273, 304, 418, 477, 540, 570, 701, 778, 793, 893, 931, 976, 1030, 1052, 1091, 1148, 1167, 1188, 1198, 1253, 1265, 1312, 1342, 1389, 1405, 1484, 1491, 1501, 1521, 1874, 3027, 3073, 3092, 3109, 3112, 3165, 3165
Zero-point energy: 76.9 kcal/mol
Entropy at 298.15 K (vibrations below 60 cm^-1 counted as 60): 388.9 J/(mol K)
Rotational constants (GHz): 2.839, 0.898, 0.746

CO[C@@H]1C[C@H](Cl)C(=O)O1, C5H7ClO3:

Vibrational wavenumbers, cm⁻¹: 65, 82, 126, 195, 203, 248, 340, 413, 483, 533, 641, 692, 761, 799, 882, 898, 980, 1022, 1068, 1069, 1159, 1172, 1188, 1209, 1250, 1274, 1286, 1350, 1395, 1413, 1477, 1485, 1501, 1521, 1865, 3023, 3059, 3083, 3105, 3150, 3164, 3165
Zero-point energy: 76.9 kcal/mol
Entropy at 298.15 K (vibrations below 60 cm^-1 counted as 60): 389.4 J/(mol K)
Rotational constants (GHz): 1.907, 1.176, 0.955